Enthalpies of homolysis of C#CC(NC(=O)c1ccccc1)C(F)(F)F, calculated (isolated molecules, 298.15 K, from a machine-learned potential, ±0.6 kcal/mol)

| bond | radicals formed | enthalpy of homolysis (kcal/mol) |
| --- | --- | --- |
| C-H | [C]#CC(NC(=O)c1ccccc1)C(F)(F)F + hydrogen atom, [H] | 134.0 |
| C-F | C#CC(NC(=O)c1ccccc1)[C](F)F + fluorine atom, [F] | 127.6 |
| C-C | [C]#C + O=C(N[CH]C(F)(F)F)c1ccccc1 | 114.5 |
| C-H | C#CC(NC(=O)c1c[c]ccc1)C(F)(F)F + hydrogen atom, [H] | 113.0 |
| C-H | C#CC(NC(=O)c1cc[c]cc1)C(F)(F)F + hydrogen atom, [H] | 113.0 |
| C-H | C#CC(NC(=O)c1[c]cccc1)C(F)(F)F + hydrogen atom, [H] | 111.0 |
| N-H | C#CC([N]C(=O)c1ccccc1)C(F)(F)F + hydrogen atom, [H] | 108.4 |
| C-C | C#CC(N[C]=O)C(F)(F)F + phenyl radical, [c]1ccccc1 | 102.7 |
| C-N | C#CC([NH])C(F)(F)F + O=[C]c1ccccc1 | 97.3 |
| C-H | C#C[C](NC(=O)c1ccccc1)C(F)(F)F + hydrogen atom, [H] | 89.7 |
| C-N | C#C[CH]C(F)(F)F + [NH]C(=O)c1ccccc1 | 82.4 |
| C-C | C#C[CH]NC(=O)c1ccccc1 + F[C](F)F | 78.6 |